**Acidities, computed (isolated molecules, 298.15 K, machine-learned potential, ±0.5 kcal/mol)**

CC(C)C(CC#N)CCF

{"ion_formed": "CC(C)C([CH-]C#N)CCF", "atom": "C", "deprotonation_enthalpy_kcal_per_mol": 367.2}

O=C1NC(=O)C(CO)C1O

{"ion_formed": "O=C1[N-]C(=O)C(CO)C1O", "atom": "N", "deprotonation_enthalpy_kcal_per_mol": 329.0}
{"ion_formed": "O=C1NC(=O)C(CO)C1[O-]", "atom": "O", "deprotonation_enthalpy_kcal_per_mol": 344.0}
{"ion_formed": "O=C1NC(=O)C(C[O-])C1O", "atom": "O", "deprotonation_enthalpy_kcal_per_mol": 347.2}
{"ion_formed": "O=C1NC(=O)C(O)[C-]1CO", "atom": "C", "deprotonation_enthalpy_kcal_per_mol": 348.2}
{"ion_formed": "O=C1NC(=O)C(CO)[C-]1O", "atom": "C", "deprotonation_enthalpy_kcal_per_mol": 353.7}

CS(=O)(=O)c1ccc(N=[N+]=[N-])cc1

{"ion_formed": "[CH2-]S(=O)(=O)c1ccc(N=[N+]=[N-])cc1", "atom": "C", "deprotonation_enthalpy_kcal_per_mol": 359.7}

C=CCNc1cccc(NC(C)=O)c1

{"ion_formed": "C=CCNc1cccc([N-]C(C)=O)c1", "atom": "N", "deprotonation_enthalpy_kcal_per_mol": 349.4}
{"ion_formed": "C=CC[N-]c1cccc(NC(C)=O)c1", "atom": "N", "deprotonation_enthalpy_kcal_per_mol": 355.8}
{"ion_formed": "C=CCNc1cccc(NC([CH2-])=O)c1", "atom": "C", "deprotonation_enthalpy_kcal_per_mol": 367.4}